Computed bond strengths of CC(=O)c1ccc(C(N)=O)cc1S (isolated molecules, 298.15 K, ±0.6 kcal/mol)

bond: radicals formed; bond dissociation enthalpy (kcal/mol)
C-H: CC(=O)c1c[c]c(C(N)=O)cc1S + [H] (hydrogen atom); 112.3
C-H: CC(=O)c1ccc(C(N)=O)[c]c1S + [H] (hydrogen atom); 111.3
N-H: CC(=O)c1ccc(C([NH])=O)cc1S + [H] (hydrogen atom); 111.1
C-H: CC(=O)c1[c]cc(C(N)=O)cc1S + [H] (hydrogen atom); 110.7
C-C: CC(=O)c1cc[c]cc1S + N[C]=O; 100.2
C-N: CC(=O)c1ccc([C]=O)cc1S + [NH2] (amino radical); 99.0
C-C: C[C]=O (acetyl radical) + NC(=O)c1cc[c]c(S)c1; 97.2
C-H: [CH2]C(=O)c1ccc(C(N)=O)cc1S + [H] (hydrogen atom); 96.4
C-S: CC(=O)c1[c]cc(C(N)=O)cc1 + [SH] (sulfanyl radical); 86.1
C-C: [CH3] (methyl radical) + NC(=O)c1ccc([C]=O)c(S)c1; 84.5
S-H: CC(=O)c1ccc(C(N)=O)cc1[S] + [H] (hydrogen atom); 81.9